# Bond dissociation enthalpy by substituent (computed, gas phase, 298.15 K, from a machine-learned potential, ±3 kJ/mol)

{"substituent": "fluoro", "molecule": "CC(=O)c1cccc(C(=O)OCF)c1", "product": "CC(=O)c1cccc([C]=O)c1 + [O]CF", "bond_dissociation_enthalpy_kj_per_mol": 398}
{"substituent": "bromo", "molecule": "CC(=O)c1cccc(C(=O)OCBr)c1", "product": "CC(=O)c1cccc([C]=O)c1 + [O]CBr", "bond_dissociation_enthalpy_kj_per_mol": 405}
{"substituent": "acetoxy", "molecule": "CC(=O)OCOC(=O)c1cccc(C(C)=O)c1", "product": "CC(=O)OC[O] + CC(=O)c1cccc([C]=O)c1", "bond_dissociation_enthalpy_kj_per_mol": 408}
{"substituent": "methoxy", "molecule": "COCOC(=O)c1cccc(C(C)=O)c1", "product": "COC[O] + CC(=O)c1cccc([C]=O)c1", "bond_dissociation_enthalpy_kj_per_mol": 408}
{"substituent": "methylthio", "molecule": "CSCOC(=O)c1cccc(C(C)=O)c1", "product": "CSC[O] + CC(=O)c1cccc([C]=O)c1", "bond_dissociation_enthalpy_kj_per_mol": 409}
{"substituent": "carbamoyl", "molecule": "CC(=O)c1cccc(C(=O)OCC(N)=O)c1", "product": "CC(=O)c1cccc([C]=O)c1 + NC(=O)C[O]", "bond_dissociation_enthalpy_kj_per_mol": 412}
{"substituent": "nitro", "molecule": "CC(=O)c1cccc(C(=O)OC[N+](=O)[O-])c1", "product": "CC(=O)c1cccc([C]=O)c1 + [O]C[N+](=O)[O-]", "bond_dissociation_enthalpy_kj_per_mol": 416}
{"substituent": "acetyl", "molecule": "CC(=O)COC(=O)c1cccc(C(C)=O)c1", "product": "CC(=O)C[O] + CC(=O)c1cccc([C]=O)c1", "bond_dissociation_enthalpy_kj_per_mol": 418}
{"substituent": "mercapto", "molecule": "CC(=O)c1cccc(C(=O)OCS)c1", "product": "CC(=O)c1cccc([C]=O)c1 + [O]CS", "bond_dissociation_enthalpy_kj_per_mol": 419}
{"substituent": "methylsulfonyl", "molecule": "CC(=O)c1cccc(C(=O)OCS(C)(=O)=O)c1", "product": "CC(=O)c1cccc([C]=O)c1 + CS(=O)(=O)C[O]", "bond_dissociation_enthalpy_kj_per_mol": 421}
{"substituent": "trifluoromethyl", "molecule": "CC(=O)c1cccc(C(=O)OCC(F)(F)F)c1", "product": "CC(=O)c1cccc([C]=O)c1 + [O]CC(F)(F)F", "bond_dissociation_enthalpy_kj_per_mol": 421}
{"substituent": "aminomethyl", "molecule": "CC(=O)c1cccc(C(=O)OCCN)c1", "product": "CC(=O)c1cccc([C]=O)c1 + NCC[O]", "bond_dissociation_enthalpy_kj_per_mol": 421}
{"substituent": "hydroxymethyl", "molecule": "CC(=O)c1cccc(C(=O)OCCO)c1", "product": "CC(=O)c1cccc([C]=O)c1 + [O]CCO", "bond_dissociation_enthalpy_kj_per_mol": 421}
{"substituent": "cyano", "molecule": "CC(=O)c1cccc(C(=O)OCC#N)c1", "product": "CC(=O)c1cccc([C]=O)c1 + N#CC[O]", "bond_dissociation_enthalpy_kj_per_mol": 422}
{"substituent": "ethynyl", "molecule": "C#CCOC(=O)c1cccc(C(C)=O)c1", "product": "C#CC[O] + CC(=O)c1cccc([C]=O)c1", "bond_dissociation_enthalpy_kj_per_mol": 422}
{"substituent": "H", "molecule": "COC(=O)c1cccc(C(C)=O)c1", "product": "C[O] + CC(=O)c1cccc([C]=O)c1", "bond_dissociation_enthalpy_kj_per_mol": 423}
{"substituent": "ethyl", "molecule": "CCCOC(=O)c1cccc(C(C)=O)c1", "product": "CCC[O] + CC(=O)c1cccc([C]=O)c1", "bond_dissociation_enthalpy_kj_per_mol": 423}
{"substituent": "methyl", "molecule": "CCOC(=O)c1cccc(C(C)=O)c1", "product": "CC[O] + CC(=O)c1cccc([C]=O)c1", "bond_dissociation_enthalpy_kj_per_mol": 423}
{"substituent": "carboxy", "molecule": "CC(=O)c1cccc(C(=O)OCC(=O)O)c1", "product": "CC(=O)c1cccc([C]=O)c1 + [O]CC(=O)O", "bond_dissociation_enthalpy_kj_per_mol": 425}
{"substituent": "acetamido", "molecule": "CC(=O)NCOC(=O)c1cccc(C(C)=O)c1", "product": "CC(=O)NC[O] + CC(=O)c1cccc([C]=O)c1", "bond_dissociation_enthalpy_kj_per_mol": 427}